Computed bond dissociation enthalpies (isolated molecules, 298.15 K, ±2 kJ/mol):

C=C(C)CC(Cl)c1ccncc1

bond	radicals formed	bond dissociation enthalpy (kJ/mol)
C-C	C=[C]CC(Cl)c1ccncc1 + methyl radical, [CH3]	418
C-C	C=[C]C + [CH2]C(Cl)c1ccncc1	413
C-C	[CH2]C(=C)C + Cl[CH]c1ccncc1	268
C-Cl	C=C(C)C[CH]c1ccncc1 + chlorine atom, [Cl]	302
C-C	C=C(C)C[CH]Cl + [c]1ccncc1	416
C-H	[CH]=C(C)CC(Cl)c1ccncc1 + hydrogen atom, [H]	470
C-H	[CH2]C(=C)CC(Cl)c1ccncc1 + hydrogen atom, [H]	369
C-H	C=C(C)[CH]C(Cl)c1ccncc1 + hydrogen atom, [H]	367
C-H	C=C(C)C[C](Cl)c1ccncc1 + hydrogen atom, [H]	359
C-H	C=C(C)CC(Cl)c1[c]cncc1 + hydrogen atom, [H]	474
C-H	C=C(C)CC(Cl)c1c[c]ncc1 + hydrogen atom, [H]	449

C=CCC(C)Cl

bond	radicals formed	bond dissociation enthalpy (kJ/mol)
C-C	vinyl radical, [CH]=C + [CH2]C(C)Cl	419
C-C	allyl radical, [CH2]C=C + C[CH]Cl	307
C-C	C=CC[CH]Cl + methyl radical, [CH3]	373
C-Cl	C=CC[CH]C + chlorine atom, [Cl]	358
C-H	[CH]=CCC(C)Cl + hydrogen atom, [H]	465
C-H	C=[C]CC(C)Cl + hydrogen atom, [H]	452
C-H	C=C[CH]C(C)Cl + hydrogen atom, [H]	361
C-H	C=CC[C](C)Cl + hydrogen atom, [H]	403
C-H	[CH2]C(Cl)CC=C + hydrogen atom, [H]	425

C=CCC(Cl)CC(=O)O

bond	radicals formed	bond dissociation enthalpy (kJ/mol)
C-C	vinyl radical, [CH]=C + [CH2]C(Cl)CC(=O)O	423
C-C	allyl radical, [CH2]C=C + O=C(O)C[CH]Cl	312
C-Cl	C=CC[CH]CC(=O)O + chlorine atom, [Cl]	357
C-C	C=CC[CH]Cl + [CH2]C(=O)O	355
C-C	[CH2]C(Cl)CC=C + O=[C]O	387
C-O	C=CCC(Cl)C[C]=O + hydroxyl radical, [OH]	458
C-H	[CH]=CCC(Cl)CC(=O)O + hydrogen atom, [H]	465
C-H	C=[C]CC(Cl)CC(=O)O + hydrogen atom, [H]	455
C-H	C=C[CH]C(Cl)CC(=O)O + hydrogen atom, [H]	364
C-H	C=CC[C](Cl)CC(=O)O + hydrogen atom, [H]	409
C-H	C=CCC(Cl)[CH]C(=O)O + hydrogen atom, [H]	400
O-H	C=CCC(Cl)CC([O])=O + hydrogen atom, [H]	463

C=CCC(Cl)CCCl

bond	radicals formed	bond dissociation enthalpy (kJ/mol)
C-C	vinyl radical, [CH]=C + [CH2]C(Cl)CCCl	420
C-C	allyl radical, [CH2]C=C + Cl[CH]CCCl	311
C-Cl	C=CC[CH]CCCl + chlorine atom, [Cl]	361
C-C	C=CC[CH]Cl + [CH2]CCl	372
C-C	[CH2]C(Cl)CC=C + [CH2]Cl	373
C-Cl	[CH2]CC(Cl)CC=C + chlorine atom, [Cl]	358
C-H	[CH]=CCC(Cl)CCCl + hydrogen atom, [H]	465
C-H	C=[C]CC(Cl)CCCl + hydrogen atom, [H]	453
C-H	C=C[CH]C(Cl)CCCl + hydrogen atom, [H]	361
C-H	C=CC[C](Cl)CCCl + hydrogen atom, [H]	406
C-H	C=CCC(Cl)[CH]CCl + hydrogen atom, [H]	414
C-H	C=CCC(Cl)C[CH]Cl + hydrogen atom, [H]	410

C=CCC(Cl)COC(F)(F)F

bond	radicals formed	bond dissociation enthalpy (kJ/mol)
C-C	vinyl radical, [CH]=C + [CH2]C(Cl)COC(F)(F)F	421
C-C	allyl radical, [CH2]C=C + FC(F)(F)OC[CH]Cl	313
C-Cl	C=CC[CH]COC(F)(F)F + chlorine atom, [Cl]	354
C-C	C=CC[CH]Cl + [CH2]OC(F)(F)F	371
C-O	[CH2]C(Cl)CC=C + [O]C(F)(F)F	408
C-O	C=CCC(Cl)C[O] + F[C](F)F	434
C-F	C=CCC(Cl)CO[C](F)F + fluorine atom, [F]	536
C-H	[CH]=CCC(Cl)COC(F)(F)F + hydrogen atom, [H]	466
C-H	C=[C]CC(Cl)COC(F)(F)F + hydrogen atom, [H]	454
C-H	C=C[CH]C(Cl)COC(F)(F)F + hydrogen atom, [H]	362
C-H	C=CC[C](Cl)COC(F)(F)F + hydrogen atom, [H]	406
C-H	C=CCC(Cl)[CH]OC(F)(F)F + hydrogen atom, [H]	411

C=CCC(Cl)S(C)(=O)=O

bond	radicals formed	bond dissociation enthalpy (kJ/mol)
C-C	vinyl radical, [CH]=C + [CH2]C(Cl)S(C)(=O)=O	423
C-C	allyl radical, [CH2]C=C + CS(=O)(=O)[CH]Cl	314
C-Cl	C=CC[CH]S(C)(=O)=O + chlorine atom, [Cl]	342
C-S	C=CC[CH]Cl + C[S](=O)=O	278
C-S	C=CCC(Cl)[S](=O)=O + methyl radical, [CH3]	305
C-H	[CH]=CCC(Cl)S(C)(=O)=O + hydrogen atom, [H]	467
C-H	C=[C]CC(Cl)S(C)(=O)=O + hydrogen atom, [H]	457
C-H	C=C[CH]C(Cl)S(C)(=O)=O + hydrogen atom, [H]	363
C-H	C=CC[C](Cl)S(C)(=O)=O + hydrogen atom, [H]	403
C-H	[CH2]S(=O)(=O)C(Cl)CC=C + hydrogen atom, [H]	439